**Bond dissociation enthalpy by substituent, calculated (isolated molecules, 298.15 K, ±0.03 eV)**

substituent	molecule	product	bond dissociation enthalpy (eV)
ethynyl	C#Cc1cccnc1P(=O)(OC)OC	C#Cc1[c]ccnc1P(=O)(OC)OC + [H]	4.916
hydroxymethyl	COP(=O)(OC)c1ncccc1CO	COP(=O)(OC)c1ncc[c]c1CO + [H]	4.875
H	2-dimethoxyphosphorylpyridine (COP(=O)(OC)c1ccccn1)	COP(=O)(OC)c1c[c]ccn1 + [H]	4.856
methyl	COP(=O)(OC)c1ncccc1C	COP(=O)(OC)c1ncc[c]c1C + [H]	4.857
mercapto	COP(=O)(OC)c1ncccc1S	COP(=O)(OC)c1ncc[c]c1S + [H]	4.885
isopropyl	COP(=O)(OC)c1ncccc1C(C)C	COP(=O)(OC)c1ncc[c]c1C(C)C + [H]	4.818
dimethylamino	COP(=O)(OC)c1ncccc1N(C)C	COP(=O)(OC)c1ncc[c]c1N(C)C + [H]	4.819
methoxy	COc1cccnc1P(=O)(OC)OC	COc1[c]ccnc1P(=O)(OC)OC + [H]	4.854

substituent	molecule	product	bond dissociation enthalpy (eV)
carboxymethyl	CC(=O)OCc1cccc(CC(=O)O)c1	CC(=O)OCc1cc[c]c(CC(=O)O)c1 + [H]	4.888
peroxycarboxy	CC(=O)OCc1cccc(C(=O)OO)c1	CC(=O)OCc1cc[c]c(C(=O)OO)c1 + [H]	4.947
cyano	CC(=O)OCc1cccc(C#N)c1	CC(=O)OCc1cc[c]c(C#N)c1 + [H]	4.972
phenoxy	CC(=O)OCc1cccc(Oc2ccccc2)c1	CC(=O)OCc1cc[c]c(Oc2ccccc2)c1 + [H]	4.955
phosphono	CC(=O)OCc1cccc(P(=O)(O)O)c1	CC(=O)OCc1cc[c]c(P(=O)(O)O)c1 + [H]	4.918
methylperoxy	COOc1cccc(COC(C)=O)c1	COOc1[c]ccc(COC(C)=O)c1 + [H]	4.981
sulfooxy	CC(=O)OCc1cccc(OS(=O)(=O)O)c1	CC(=O)OCc1cc[c]c(OS(=O)(=O)O)c1 + [H]	4.970
H	CC(=O)OCc1ccccc1	CC(=O)OCc1cc[c]cc1 + [H]	4.889
nitrosooxy	CC(=O)OCc1cccc(ON=O)c1	CC(=O)OCc1cc[c]c(ON=O)c1 + [H]	4.949

substituent	molecule	product	bond dissociation enthalpy (eV)
acetyl	CC(=O)Oc1ccc2cccc(C(C)=O)c2c1	CC(=O)Oc1[c]cc2cccc(C(C)=O)c2c1 + [H]	4.948
vinyl	C=Cc1cccc2ccc(OC(C)=O)cc12	C=Cc1cccc2c[c]c(OC(C)=O)cc12 + [H]	4.954
aminomethyl	CC(=O)Oc1ccc2cccc(CN)c2c1	CC(=O)Oc1[c]cc2cccc(CN)c2c1 + [H]	4.969
hydroxymethyl	CC(=O)Oc1ccc2cccc(CO)c2c1	CC(=O)Oc1[c]cc2cccc(CO)c2c1 + [H]	4.948
methylthio	CSc1cccc2ccc(OC(C)=O)cc12	CSc1cccc2c[c]c(OC(C)=O)cc12 + [H]	4.977
chloro	CC(=O)Oc1ccc2cccc(Cl)c2c1	CC(=O)Oc1[c]cc2cccc(Cl)c2c1 + [H]	4.951
bromo	CC(=O)Oc1ccc2cccc(Br)c2c1	CC(=O)Oc1[c]cc2cccc(Br)c2c1 + [H]	4.952
fluoro	CC(=O)Oc1ccc2cccc(F)c2c1	CC(=O)Oc1[c]cc2cccc(F)c2c1 + [H]	4.948
mercapto	CC(=O)Oc1ccc2cccc(S)c2c1	CC(=O)Oc1[c]cc2cccc(S)c2c1 + [H]	4.950
dimethylamino	CC(=O)Oc1ccc2cccc(N(C)C)c2c1	CC(=O)Oc1[c]cc2cccc(N(C)C)c2c1 + [H]	4.971
methylsulfonyl	CC(=O)Oc1ccc2cccc(S(C)(=O)=O)c2c1	CC(=O)Oc1[c]cc2cccc(S(C)(=O)=O)c2c1 + [H]	4.986
tert-butyl	CC(=O)Oc1ccc2cccc(C(C)(C)C)c2c1	CC(=O)Oc1[c]cc2cccc(C(C)(C)C)c2c1 + [H]	4.967